Electron affinities of radicals (computed, isolated molecules, 298.15 K, machine-learned potential, ±2 kJ/mol):

| radical | anion | electron affinity (kJ/mol) |
| --- | --- | --- |
| [NH]CCCc1cccc(C(N)=O)c1 | [NH-]CCCc1cccc(C(N)=O)c1 | 107.8 |
| C[C](N)C(=O)NCS | C[C-](N)C(=O)NCS | 118.5 |
| C=C[C](O)C(=O)OCC(C)=O | C=C[C-](O)C(=O)OCC(C)=O | 173.2 |
| CC(CCc1ccccc1)OC(=O)[CH]CCO | CC(CCc1ccccc1)OC(=O)[CH-]CCO | 195.6 |
| C=CC(O)C(=O)O[CH]C(C)=O | C=CC(O)C(=O)O[CH-]C(C)=O | 214.2 |
| CS(=O)(=O)C(O)C(=O)O[CH]C#N | CS(=O)(=O)C(O)C(=O)O[CH-]C#N | 234.2 |
| CC(N)C(=O)NC[S] | CC(N)C(=O)NC[S-] | 244.2 |
| NCC(O)C(O)[CH]C=O | NCC(O)C(O)[CH-]C=O | 246.7 |
| CC(CCc1ccccc1)OC(=O)CCC[O] | CC(CCc1ccccc1)OC(=O)CCC[O-] | 247.0 |
| [CH2]C(=O)COC(=O)C(O)C=C | C=CC(O)C(=O)OCC([CH2-])=O | 248.0 |
| CC(=O)[CH]C=CC(O)[N+](=O)[O-] | CC(=O)[CH-]C=CC(O)[N+](=O)[O-] | 259.8 |
| CS(=O)(=O)[C](O)C(=O)OCC#N | CS(=O)(=O)[C-](O)C(=O)OCC#N | 263.6 |
| C=CC([O])C(=O)OCC(C)=O | C=CC([O-])C(=O)OCC(C)=O | 283.2 |
| NCC(O)C([O])CC=O | NCC(O)C([O-])CC=O | 284.8 |
| NCC([O])C(O)CC=O | NCC([O-])C(O)CC=O | 285.5 |
| [NH]C(=O)c1cccc(CCCN)c1 | [NH-]C(=O)c1cccc(CCCN)c1 | 288.2 |
| CC(N)C(=O)[N]CS | CC(N)C(=O)[N-]CS | 296.6 |
| [CH2]S(=O)(=O)C(O)C(=O)OCC#N | [CH2-]S(=O)(=O)C(O)C(=O)OCC#N | 307.7 |
| FC(F)(F)NC(=S)[N]C1CC1 | FC(F)(F)NC(=S)[N-]C1CC1 | 309.3 |
| FC(F)(F)[N]C(=S)NC1CC1 | FC(F)(F)[N-]C(=S)NC1CC1 | 326.1 |
| [O]C(=O)c1ccccc1 | O=C([O-])c1ccccc1 | 347.7 |
| [O]P(=O)(O)CF | O=P([O-])(O)CF | 441.8 |